Conformers (computed, gas phase, atoms numbered as in the SMILES, hydrogens last, machine-learned potential, ±0.1 kcal/mol)

N#Cc1ccc(C2CCC2)s1

conformer	shape	ΔE (kcal/mol)
1	C5-C6-C7-C8 -126°	0.00
2	C5-C6-C7-C8 53°	0.47
3	C5-C6-C7-C8 -130°	1.32
4	C5-C6-C7-C8 -84°	1.40
5	C5-C6-C7-C8 -131°	1.56

N#Cc1ccc(CCO)s1

conformer	shape	ΔE (kcal/mol)
1	C5-C6-C7-C8 -91°; C6-C7-C8-O9 62°; C7-C8-O9-H17 -63°	0.00
2	C5-C6-C7-C8 -91°; C6-C7-C8-O9 -66°; C7-C8-O9-H17 69°	0.34
3	C5-C6-C7-C8 -128°; C6-C7-C8-O9 -69°; C7-C8-O9-H17 167°	0.38
4	C5-C6-C7-C8 -77°; C6-C7-C8-O9 67°; C7-C8-O9-H17 -173°	0.88
5	C5-C6-C7-C8 -95°; C6-C7-C8-O9 180°; C7-C8-O9-H17 -179°	1.03

NC(=O)c1ccc(-c2ccc(Cl)cc2)s1

conformer	shape	ΔE (kcal/mol)
1	H16-N1-C2-O3 10°; N1-C2-C4-C5 -5°; C6-C7-C8-C9 -151°	0.00
2	H16-N1-C2-O3 9°; N1-C2-C4-C5 174°; C6-C7-C8-C9 -28°	0.14

NC(=O)c1ccc(CO)s1

conformer	shape	ΔE (kcal/mol)
1	H11-N1-C2-O3 8°; N1-C2-C4-C5 172°; C6-C7-C8-O9 -123°; C7-C8-O9-H17 54°	0.00
2	H11-N1-C2-O3 9°; N1-C2-C4-C5 -7°; C6-C7-C8-O9 -69°; C7-C8-O9-H17 -55°	0.65
3	H11-N1-C2-O3 162°; N1-C2-C4-C5 -7°; C6-C7-C8-O9 7°; C7-C8-O9-H17 -178°	1.51
4	H11-N1-C2-O3 179°; N1-C2-C4-C5 -179°; C6-C7-C8-O9 -1°; C7-C8-O9-H17 180°	2.01

NC(=O)c1ccc(Oc2ccccc2)s1

conformer	shape	ΔE (kcal/mol)
1	H16-N1-C2-O3 163°; N1-C2-C4-C5 172°; C6-C7-O8-C9 -111°; C7-O8-C9-C10 -167°	0.00
2	H16-N1-C2-O3 11°; N1-C2-C4-C5 -8°; C6-C7-O8-C9 -160°; C7-O8-C9-C10 59°	0.12
3	H16-N1-C2-O3 11°; N1-C2-C4-C5 -8°; C6-C7-O8-C9 -14°; C7-O8-C9-C10 -70°	0.25

NC(=O)c1ccc([N+](=O)[O-])s1

conformer	shape	ΔE (kcal/mol)
1	H12-N1-C2-O3 165°; N1-C2-C4-C5 -7°; C6-C7-N8-O9 -180°	0.00
2	H12-N1-C2-O3 2°; N1-C2-C4-C5 -179°; C6-C7-N8-O9 0°	0.22